**Tautomers (calculated, isolated molecules, 298.15 K, machine-learned potential, ±1.4 kJ/mol)**

{"tautomer_a": "O=C=CCC1CO1", "tautomer_b": "OC#CCC1CO1", "delta_h_a_to_b_kj_per_mol": 127, "delta_g_a_to_b_kj_per_mol": 122}
{"tautomer_a": "O=C=CCCC(=O)O", "tautomer_b": "O=C=CCC=C(O)O", "delta_h_a_to_b_kj_per_mol": 111, "delta_g_a_to_b_kj_per_mol": 108}
{"tautomer_a": "O=C=CCCC(=O)O", "tautomer_b": "O=C(O)CCC#CO", "delta_h_a_to_b_kj_per_mol": 127, "delta_g_a_to_b_kj_per_mol": 120}
{"tautomer_a": "O=C=CCCC(=O)O", "tautomer_b": "OC#CCC=C(O)O", "delta_h_a_to_b_kj_per_mol": 229, "delta_g_a_to_b_kj_per_mol": 226}
{"tautomer_a": "O=C=CCCCO", "tautomer_b": "OC#CCCCO", "delta_h_a_to_b_kj_per_mol": 123, "delta_g_a_to_b_kj_per_mol": 118}
{"tautomer_a": "O=C=CCOC(F)(F)F", "tautomer_b": "OC#CCOC(F)(F)F", "delta_h_a_to_b_kj_per_mol": 136, "delta_g_a_to_b_kj_per_mol": 134}
{"tautomer_a": "O=C=CCS", "tautomer_b": "OC#CCS", "delta_h_a_to_b_kj_per_mol": 130, "delta_g_a_to_b_kj_per_mol": 125}
{"tautomer_a": "O=C=CC[SiH3]", "tautomer_b": "OC#CC[SiH3]", "delta_h_a_to_b_kj_per_mol": 118, "delta_g_a_to_b_kj_per_mol": 115}
{"tautomer_a": "C#CCC(=N)CC", "tautomer_b": "C#CCC(N)=CC", "delta_h_a_to_b_kj_per_mol": 7, "delta_g_a_to_b_kj_per_mol": 4}
{"tautomer_a": "C#CCC(=N)CC", "tautomer_b": "C#CC=C(N)CC", "delta_h_a_to_b_kj_per_mol": -20, "delta_g_a_to_b_kj_per_mol": -20}